**Electron affinities of radicals, calculated (isolated molecules, 298.15 K, machine-learned potential, ±0.02 eV)**

radical,anion,electron affinity (eV)
Cc1cnc(C[NH])nc1,Cc1cnc(C[NH-])nc1,0.948
Cc1cnc(C[O])nc1,Cc1cnc(C[O-])nc1,1.990
[CH2]S(=O)(=O)c1ncc(C)cn1,[CH2-]S(=O)(=O)c1ncc(C)cn1,2.360
Cc1cnc([O])nc1,Cc1cnc([O-])nc1,3.036